Computed isomers (gas phase, 298.15 K)

C11H22 (±0.02 eV):

isomer: ΔH relative to the lowest isomer listed (eV)
- CC(C)[C@@H]1CCC[C@@H](C)CC1: 0.000
- CC(C)(C)C1CCCCCC1: 0.032
- CC(C)(C)/C=C/CC(C)(C)C: 0.264
- CC(C)C1CCCCCCC1: 0.273
- CC(C)C/C=C/CC(C)(C)C: 0.337
- C=CCCCCCC(C)(C)C: 0.559
- CC(C)(C)CCCC1CCC1: 0.716
- CC(C)(C)CCCCC1CC1: 0.816
- C[C@@H](CC1CC1)CC(C)(C)C: 0.831
- CC(C)CCCCCC1CC1: 0.909

C8H9NO2 (±0.009 eV):

- CC#C/N=C/C=C/CC(=O)O: 0.000
- CC#C/N=C\C=C\CC(=O)O: 0.038
- CC#C/N=C/C=C\CC(=O)O: 0.070
- CC#C/N=C\C=C/CC(=O)O: 0.119

C7H9FN2OS (±0.02 eV):

- N[C@@H](C(=O)NCF)c1cccs1: 0.000
- CC(C)NC(=O)c1cc(F)sn1: 0.074
- CCOc1n[nH]c2c1SC[C@@H]2F: 1.435